Conformers (calculated, isolated molecules, atoms numbered as in the SMILES, hydrogens last, machine-learned potential, ±0.4 kJ/mol):

CN(/C=N/O)[C@@H](N)[N@@]1C[C@H]1S[C@@H](N)CCO:

{"conformer": "1", "shape": "C1-N2-C3-N4 7°; C3-N4-O5-H21 -180°; C1-N2-C6-N7 73°; N2-C6-N7-H23 -58°; N2-C6-N8-C9 76°; hydrogen bond O16-H···N13 2.03 Å", "energy_above_the_lowest_kj_per_mol": 0.0}
{"conformer": "2", "shape": "C1-N2-C3-N4 6°; C3-N4-O5-H21 179°; C1-N2-C6-N7 -68°; N2-C6-N7-H23 73°; N2-C6-N8-C9 77°; hydrogen bond N13-H···O16 2.27 Å", "energy_above_the_lowest_kj_per_mol": 11.0}
{"conformer": "3", "shape": "C1-N2-C3-N4 7°; C3-N4-O5-H21 179°; C1-N2-C6-N7 73°; N2-C6-N7-H23 64°; N2-C6-N8-C9 69°; hydrogen bond N13-H···O16 2.11 Å", "energy_above_the_lowest_kj_per_mol": 15.8}
{"conformer": "4", "shape": "C1-N2-C3-N4 159°; C3-N4-O5-H21 174°; C1-N2-C6-N7 155°; N2-C6-N7-H23 69°; N2-C6-N8-C9 82°; hydrogen bond N7-H···N4 2.23 Å; hydrogen bond O16-H···N7 1.94 Å", "energy_above_the_lowest_kj_per_mol": 19.7}
{"conformer": "5", "shape": "C1-N2-C3-N4 8°; C3-N4-O5-H21 179°; C1-N2-C6-N7 69°; N2-C6-N7-H23 -172°; N2-C6-N8-C9 73°; hydrogen bond N13-H···O16 2.12 Å", "energy_above_the_lowest_kj_per_mol": 22.0}

CN(/C=N/O)[C@@H](N)[N@]1C[C@H]1S[C@@H](N)CCO:

{"conformer": "1", "shape": "C1-N2-C3-N4 11°; C3-N4-O5-H21 172°; C1-N2-C6-N7 68°; N2-C6-N7-H23 -171°; N2-C6-N8-C9 150°", "energy_above_the_lowest_kj_per_mol": 0.0}
{"conformer": "2", "shape": "C1-N2-C3-N4 -9°; C3-N4-O5-H21 -178°; C1-N2-C6-N7 -62°; N2-C6-N7-H23 71°; N2-C6-N8-C9 148°", "energy_above_the_lowest_kj_per_mol": 2.9}
{"conformer": "3", "shape": "C1-N2-C3-N4 -5°; C3-N4-O5-H21 180°; C1-N2-C6-N7 -69°; N2-C6-N7-H23 42°; N2-C6-N8-C9 -109°; hydrogen bond O16-H···N13 2.04 Å", "energy_above_the_lowest_kj_per_mol": 5.9}
{"conformer": "4", "shape": "C1-N2-C3-N4 3°; C3-N4-O5-H21 -172°; C1-N2-C6-N7 -55°; N2-C6-N7-H23 167°; N2-C6-N8-C9 159°; hydrogen bond N13-H···O16 2.22 Å", "energy_above_the_lowest_kj_per_mol": 7.8}
{"conformer": "5", "shape": "C1-N2-C3-N4 -162°; C3-N4-O5-H21 180°; C1-N2-C6-N7 -55°; N2-C6-N7-H23 -150°; N2-C6-N8-C9 149°; hydrogen bond O16-H···N13 2.12 Å", "energy_above_the_lowest_kj_per_mol": 10.9}

C#CCC[C@@](N)(C#N)c1ccc(C(F)(F)F)cc1:

{"conformer": "1", "shape": "C2-C3-C4-C5 180°; C3-C4-C5-N6 -180°; C4-C5-N6-H24 60°; C4-C5-C9-C10 72°; C11-C12-C13-F14 85°", "energy_above_the_lowest_kj_per_mol": 0.0}
{"conformer": "2", "shape": "C2-C3-C4-C5 -176°; C3-C4-C5-N6 63°; C4-C5-N6-H24 59°; C4-C5-C9-C10 -79°; C11-C12-C13-F14 -107°", "energy_above_the_lowest_kj_per_mol": 3.1}
{"conformer": "3", "shape": "C2-C3-C4-C5 84°; C3-C4-C5-N6 64°; C4-C5-N6-H24 179°; C4-C5-C9-C10 98°; C11-C12-C13-F14 -25°", "energy_above_the_lowest_kj_per_mol": 5.4}
{"conformer": "4", "shape": "C2-C3-C4-C5 64°; C3-C4-C5-N6 167°; C4-C5-N6-H24 176°; C4-C5-C9-C10 77°; C11-C12-C13-F14 84°", "energy_above_the_lowest_kj_per_mol": 5.7}
{"conformer": "5", "shape": "C2-C3-C4-C5 64°; C3-C4-C5-N6 166°; C4-C5-N6-H24 176°; C4-C5-C9-C10 -100°; C11-C12-C13-F14 -33°", "energy_above_the_lowest_kj_per_mol": 5.8}

CC(=O)Nc1nc(S)c[nH]1:

{"conformer": "1", "shape": "C1-C2-N4-C5 -179°; C2-N4-C5-N6 -180°; N6-C7-S8-H15 64°; hydrogen bond N10-H···O3 2.04 Å", "energy_above_the_lowest_kj_per_mol": 0.0}
{"conformer": "2", "shape": "C1-C2-N4-C5 179°; C2-N4-C5-N6 -180°; N6-C7-S8-H15 -180°; hydrogen bond N10-H···O3 2.04 Å", "energy_above_the_lowest_kj_per_mol": 4.8}
{"conformer": "3", "shape": "C1-C2-N4-C5 180°; C2-N4-C5-N6 -179°; N6-C7-S8-H15 178°; hydrogen bond N10-H···O3 2.05 Å", "energy_above_the_lowest_kj_per_mol": 5.4}